Relaxed molecules: computed positions (Å); atoms in the order of the SMILES, hydrogens last

18
C7H10O
C -2.029 -3.050 -0.567
C -1.258 -1.960 0.025
C -0.622 -1.053 0.510
C 0.137 -0.012 1.122
C 0.587 1.084 0.487
C 1.400 2.126 1.189
C 0.333 1.312 -0.974
O 1.540 1.230 -1.731
H -2.839 -3.351 0.093
H -1.397 -3.917 -0.747
H -2.461 -2.742 -1.518
H 0.362 -0.138 2.174
H 1.597 1.850 2.223
H 2.351 2.271 0.675
H 0.880 3.085 1.177
H -0.410 0.606 -1.347
H -0.038 2.323 -1.136
H 1.863 0.331 -1.652

SMILES: CC#C/C=C(/C)CO

23
C12H9NO
N 0.573 -4.890 -2.631
C 0.355 -3.837 -2.202
C 0.081 -2.533 -1.673
C -0.057 -2.350 -0.295
C -0.325 -1.088 0.209
C -0.461 0.008 -0.645
C -0.763 1.371 -0.124
C -1.844 1.582 0.913
C -0.627 1.693 1.338
C 0.348 1.904 2.398
C 1.687 2.404 2.070
O 1.483 1.027 2.366
C -0.311 -0.186 -2.018
C -0.044 -1.445 -2.537
H 0.054 -3.194 0.368
H -0.415 -0.948 1.278
H -0.594 2.162 -0.852
H -2.904 1.593 1.081
H -0.049 2.083 3.389
H 2.234 2.960 2.818
H 1.921 2.616 1.035
H -0.407 0.658 -2.688
H 0.067 -1.591 -3.601

SMILES: N#Cc1ccc([C@H]2C=C2[C@@H]2CO2)cc1

30
C11H16O3
C 4.329 -0.789 -0.791
C 3.541 -0.763 0.282
C 2.688 -1.911 0.734
C 1.237 -1.531 0.804
C 0.277 -2.114 0.089
C -1.174 -1.735 0.140
O -1.416 -0.571 0.908
C -1.146 0.613 0.219
C -0.950 1.743 1.190
C -0.992 1.591 2.511
C -2.278 0.945 -0.754
O -3.286 0.309 -0.897
O -1.978 2.052 -1.451
C -2.985 2.450 -2.392
H 4.400 -1.674 -1.411
H 4.923 0.067 -1.076
H 3.489 0.140 0.880
H 2.823 -2.759 0.061
H 3.019 -2.226 1.729
H 0.972 -0.720 1.474
H 0.526 -2.927 -0.587
H -1.572 -1.614 -0.872
H -1.755 -2.528 0.610
H -0.236 0.517 -0.388
H -0.768 2.709 0.742
H -1.184 0.626 2.955
H -0.840 2.438 3.163
H -3.923 2.640 -1.879
H -3.135 1.669 -3.133
H -2.609 3.353 -2.856

SMILES: C=CC/C=C/CO[C@H](C=C)C(=O)OC

19
C8H8ClNO
O -0.063 -0.337 4.083
N -0.449 -0.998 2.908
C -0.860 -0.163 2.039
C -1.295 -0.658 0.699
C -0.392 -0.152 -0.401
C -0.891 0.610 -1.451
C -0.057 1.068 -2.466
C 1.293 0.756 -2.420
Cl 2.341 1.316 -3.681
C 1.819 0.000 -1.379
C 0.972 -0.447 -0.376
H 0.204 -1.062 4.652
H -0.867 0.904 2.257
H -2.317 -0.328 0.505
H -1.295 -1.748 0.722
H -1.946 0.850 -1.486
H -0.446 1.659 -3.282
H 2.873 -0.231 -1.362
H 1.374 -1.034 0.440

SMILES: O/N=C/Cc1ccc(Cl)cc1

15
C5H5F3O2
C 0.824 2.273 -1.156
C 0.566 0.801 -1.127
O 0.790 0.040 -2.041
C -0.026 0.236 0.174
O -0.263 0.969 1.102
C -0.264 -1.255 0.168
C -0.861 -1.781 1.445
F -0.073 -1.560 2.497
F -2.053 -1.240 1.702
F -1.039 -3.106 1.353
H -0.103 2.812 -0.963
H 1.510 2.541 -0.354
H 1.235 2.549 -2.121
H 0.678 -1.769 -0.018
H -0.923 -1.512 -0.661

SMILES: CC(=O)C(=O)CC(F)(F)F

27
C9H15NO2
C -0.555 -0.062 2.962
C -1.568 0.354 2.205
O -1.925 -0.091 0.970
C -1.263 -1.247 0.480
C 0.055 -0.951 -0.179
C 0.562 0.268 -0.335
C 1.867 0.565 -1.009
C 2.810 1.279 -0.043
C 1.640 1.413 -2.258
C -2.167 -1.957 -0.527
N -3.307 -1.313 -0.848
O -1.826 -3.027 -0.993
H -0.425 0.389 3.932
H 0.153 -0.811 2.645
H -2.243 1.136 2.525
H -1.122 -1.957 1.301
H 0.570 -1.825 -0.559
H 0.016 1.124 0.051
H 2.320 -0.384 -1.308
H 2.374 2.224 0.284
H 3.764 1.497 -0.525
H 3.000 0.673 0.842
H 1.001 0.897 -2.973
H 1.158 2.357 -1.994
H 2.588 1.644 -2.745
H -3.544 -0.451 -0.397
H -3.930 -1.745 -1.504

SMILES: C=CO[C@H](/C=C/C(C)C)C(N)=O

24
C11H10ClNO
N -2.433 1.392 -1.729
C -1.407 1.565 -1.223
C -0.103 1.761 -0.582
C 0.917 0.699 -1.042
C 0.560 -0.698 -0.615
C 1.090 -1.233 0.559
C 0.743 -2.509 0.987
C -0.150 -3.253 0.229
Cl -0.591 -4.843 0.754
C -0.692 -2.747 -0.944
C -0.332 -1.471 -1.360
C -0.266 1.759 0.920
C -0.333 3.006 1.673
O 0.876 2.235 1.624
H 0.267 2.744 -0.880
H 1.877 0.983 -0.612
H 1.007 0.753 -2.126
H 1.781 -0.644 1.148
H 1.157 -2.923 1.894
H -1.383 -3.343 -1.521
H -0.756 -1.073 -2.273
H -0.718 0.869 1.341
H -0.823 3.021 2.637
H -0.293 3.947 1.140

SMILES: N#C[C@H](Cc1ccc(Cl)cc1)[C@@H]1CO1

23
C9H10O4
C 3.881 2.541 -2.889
C 3.525 1.909 -1.927
C 3.049 1.145 -0.778
C 1.571 0.837 -0.920
O 1.196 0.102 0.259
C -0.098 -0.200 0.355
O -0.907 0.105 -0.501
C -0.391 -0.913 1.609
C -1.495 -1.642 1.818
C -2.616 -1.898 0.853
C -3.722 -0.859 1.022
O -4.735 -1.074 1.628
O -3.474 0.326 0.454
H 4.205 3.100 -3.731
H 3.610 0.214 -0.691
H 3.213 1.713 0.138
H 0.975 1.745 -0.983
H 1.371 0.231 -1.801
H 0.363 -0.840 2.379
H -1.602 -2.103 2.792
H -3.061 -2.865 1.064
H -2.255 -1.876 -0.173
H -2.601 0.303 0.021

SMILES: C#CCCOC(=O)/C=C\CC(=O)O